Electron affinities of radicals, calculated (gas phase, 298.15 K, ±0.7 kcal/mol):

radical	anion	electron affinity (kcal/mol)
CC(=O)N(C)c1cc([CH]C(=O)c2n[nH]nc2C(C)C)n[nH]1	CC(=O)N(C)c1cc([CH-]C(=O)c2n[nH]nc2C(C)C)n[nH]1	51.1
[CH2]C(=O)N(C)c1cc(CC(=O)c2n[nH]nc2C(C)C)n[nH]1	[CH2-]C(=O)N(C)c1cc(CC(=O)c2n[nH]nc2C(C)C)n[nH]1	55.8
CC(=O)N(C)C1=CC(CC(=O)c2n[nH]nc2C(C)C)=N[N]1	CC(=O)N(C)c1cc(CC(=O)c2n[nH]nc2C(C)C)n[n-]1	74.5
[O]C(=O)N1CCC(C(F)(F)F)C1	O=C([O-])N1CCC(C(F)(F)F)C1	82.1
CC(=O)N(C)c1cc(CC(=O)C2=N[N]N=C2C(C)C)n[nH]1	CC(=O)N(C)c1cc(CC(=O)c2n[n-]nc2C(C)C)n[nH]1	90.4